Deprotonation enthalpies (calculated, isolated molecules, 298.15 K, ±0.4 kcal/mol)

**COC(=O)CC(=O)F**

ion formed	atom	deprotonation enthalpy (kcal/mol)
COC(=O)[CH-]C(=O)F	C	336.6

**CP(C)CC(=O)F**

ion formed	atom	deprotonation enthalpy (kcal/mol)
CP(C)[CH-]C(=O)F	C	346.6

**Cc1ccc(CC(=O)F)cc1**

ion formed	atom	deprotonation enthalpy (kcal/mol)
Cc1ccc([CH-]C(=O)F)cc1	C	343.2

**N#CCCC(=O)F**

ion formed	atom	deprotonation enthalpy (kcal/mol)
N#CC[CH-]C(=O)F	C	346.6
N#C[CH-]CC(=O)F	C	363.3